Enthalpies of isomers of C6H10BNO3, computed (isolated molecules, 298.15 K, ±0.2 kcal/mol)

| isomer | enthalpy above the lowest of these (kcal/mol) |
| --- | --- |
| CC(=O)N/C=C\C=C/B(O)O | 2.5 |
| CC(=O)N/C=C/C=C\B(O)O | 0.7 |
| CC(=O)N/C=C\C=C\B(O)O | 0.3 |
| CC(=O)N/C=C/C=C/B(O)O | 0.0 |